**Calculated bond dissociation enthalpies of N=C(O)Cc1ccco1 (gas phase, 298.15 K, ±2 kJ/mol)**

bond: radicals formed; bond dissociation enthalpy (kJ/mol)
C-O: N=[C]Cc1ccco1 + [OH]; 458.2
C-C: N=[C]O + [CH2]c1ccco1; 335.2
C-C: [CH2]C(=N)O + [c]1ccco1; 441.9
N-H: [N]=C(O)Cc1ccco1 + [H]; 421.2
O-H: N=C([O])Cc1ccco1 + [H]; 428.9
C-H: N=C(O)[CH]c1ccco1 + [H]; 341.6
C-H: N=C(O)Cc1[c]cco1 + [H]; 502.4
C-H: N=C(O)Cc1c[c]co1 + [H]; 502.4
C-H: N=C(O)Cc1cc[c]o1 + [H]; 502.2